Relaxed molecules, computed positions (Å). Atoms in the order of the SMILES, hydrogens last

**O=C/C=C(\O)CC=O**

{"atoms": ["O", "C", "C", "C", "O", "C", "C", "O", "H", "H", "H", "H", "H", "H"],
 "positions": [[2.455, -1.094, 1.034], [2.135, -1.154, -0.157], [0.986, -0.484, -0.704], [0.191, 0.267, 0.106], [0.423, 0.407, 1.403], [-1.037, 0.977, -0.354], [-2.283, 0.335, 0.222], [-3.265, 0.105, -0.435], [2.751, -1.747, -0.844], [0.756, -0.576, -1.753], [1.241, -0.123, 1.597], [-1.114, 0.993, -1.438], [-0.997, 2.002, 0.025], [-2.24, 0.093, 1.296]]}

**CN(C)CO/C=C/[S@@](C)=O**

{"atoms": ["C", "N", "C", "C", "O", "C", "C", "S", "C", "O", "H", "H", "H", "H", "H", "H", "H", "H", "H", "H", "H", "H", "H"],
 "positions": [[2.683, -1.557, 1.093], [1.694, -1.742, 0.044], [0.862, -2.911, 0.278], [0.955, -0.575, -0.242], [0.145, -0.181, 0.889], [-0.611, 0.913, 0.718], [-0.694, 1.683, -0.374], [-1.726, 3.118, -0.283], [-2.893, 2.615, -1.555], [-2.456, 3.058, 1.005], [3.307, -0.697, 0.856], [3.318, -2.44, 1.14], [2.23, -1.399, 2.079], [1.492, -3.798, 0.297], [0.309, -2.855, 1.222], [0.147, -3.016, -0.536], [1.634, 0.249, -0.472], [0.284, -0.754, -1.086], [-1.201, 1.158, 1.591], [-0.131, 1.554, -1.287], [-2.36, 2.473, -2.494], [-3.369, 1.692, -1.23], [-3.623, 3.414, -1.656]]}

**NC(=O)C(=S)CC(F)(F)F**

{"atoms": ["N", "C", "O", "C", "S", "C", "C", "F", "F", "F", "H", "H", "H", "H"],
 "positions": [[-2.451, -0.624, 0.055], [-1.379, 0.078, 0.466], [-1.2, 0.458, 1.608], [-0.345, 0.399, -0.605], [-0.671, 0.328, -2.188], [0.991, 0.818, -0.061], [1.898, -0.377, 0.145], [3.038, -0.002, 0.729], [1.331, -1.307, 0.918], [2.216, -0.964, -1.012], [-3.189, -0.787, 0.714], [-2.591, -0.799, -0.923], [1.493, 1.487, -0.755], [0.857, 1.29, 0.91]]}

**CS(=O)(=O)[C@@H]1COC(=O)[C@H]1[C@H]1CO1**

{"atoms": ["C", "S", "O", "O", "C", "C", "O", "C", "O", "C", "C", "C", "O", "H", "H", "H", "H", "H", "H", "H", "H", "H", "H"],
 "positions": [[-0.141, -0.923, 2.575], [-1.489, -0.937, 1.435], [-2.354, 0.162, 1.75], [-2.005, -2.273, 1.371], [-0.763, -0.58, -0.161], [0.308, -1.588, -0.57], [1.555, -1.009, -0.157], [1.436, 0.327, -0.001], [2.363, 1.03, 0.274], [-0.015, 0.751, -0.195], [-0.218, 1.447, -1.517], [0.847, 2.139, -2.236], [0.417, 0.825, -2.634], [0.589, -1.677, 2.294], [0.305, 0.068, 2.612], [-0.586, -1.167, 3.538], [-1.63, -0.608, -0.821], [0.2, -2.553, -0.082], [0.325, -1.714, -1.65], [-0.313, 1.423, 0.61], [-1.243, 1.751, -1.7], [1.838, 2.184, -1.806], [0.576, 2.926, -2.928]]}

**COC[C@@H](CCO)C(=O)O**

{"atoms": ["C", "O", "C", "C", "C", "C", "O", "C", "O", "O", "H", "H", "H", "H", "H", "H", "H", "H", "H", "H", "H", "H"],
 "positions": [[-0.332, -1.802, -2.611], [0.092, -1.015, -1.514], [-1.0, -0.393, -0.85], [-0.473, 0.475, 0.278], [0.242, -0.356, 1.354], [0.857, 0.5, 2.455], [-0.058, 1.438, 2.988], [0.423, 1.615, -0.185], [0.447, 2.679, 0.384], [1.231, 1.374, -1.222], [0.557, -2.23, -3.064], [-0.861, -1.191, -3.347], [-0.99, -2.604, -2.272], [-1.571, 0.205, -1.568], [-1.663, -1.162, -0.439], [-1.33, 0.958, 0.748], [-0.497, -1.032, 1.786], [1.022, -0.968, 0.897], [1.169, -0.142, 3.276], [1.748, 1.008, 2.079], [-0.082, 2.176, 2.369], [1.068, 0.465, -1.537]]}

**COC(=O)/C(Cc1cccs1)=N/O**

{"atoms": ["C", "O", "C", "O", "C", "C", "C", "C", "C", "C", "S", "N", "O", "H", "H", "H", "H", "H", "H", "H", "H", "H"],
 "positions": [[-3.288, 1.613, -0.973], [-2.008, 1.819, -0.363], [-1.041, 1.056, -0.863], [-1.197, 0.257, -1.756], [0.292, 1.264, -0.219], [1.403, 0.348, -0.641], [1.377, -0.929, 0.15], [0.803, -2.116, -0.213], [0.928, -3.119, 0.787], [1.592, -2.671, 1.893], [2.06, -1.032, 1.726], [0.371, 2.187, 0.663], [1.65, 2.26, 1.203], [-3.956, 2.31, -0.481], [-3.234, 1.814, -2.038], [-3.616, 0.588, -0.818], [2.355, 0.861, -0.52], [1.261, 0.102, -1.691], [0.305, -2.252, -1.161], [0.548, -4.125, 0.688], [1.83, -3.213, 2.791], [1.565, 2.978, 1.836]]}

**Clc1ccc([C@@H]2N[C@@H]2c2cccs2)cc1**

{"atoms": ["Cl", "C", "C", "C", "C", "C", "N", "C", "C", "C", "C", "C", "S", "C", "C", "H", "H", "H", "H", "H", "H", "H", "H", "H", "H"],
 "positions": [[-2.388, 4.07, 0.693], [-1.582, 2.559, 0.954], [-2.307, 1.472, 1.425], [-1.653, 0.263, 1.626], [-0.29, 0.133, 1.361], [0.355, -1.191, 1.539], [1.779, -1.311, 1.217], [0.812, -2.005, 0.366], [0.69, -1.497, -1.014], [1.557, -0.695, -1.701], [1.092, -0.371, -3.005], [-0.122, -0.931, -3.28], [-0.707, -1.848, -1.957], [0.418, 1.238, 0.897], [-0.224, 2.455, 0.692], [-3.363, 1.574, 1.626], [-2.214, -0.589, 1.988], [-0.014, -1.768, 2.378], [2.226, -1.966, 1.846], [0.722, -3.078, 0.484], [2.488, -0.357, -1.272], [1.632, 0.246, -3.706], [-0.703, -0.856, -4.184], [1.476, 1.139, 0.701], [0.321, 3.314, 0.329]]}

**C#CCCNC(=O)[C@@H](N)Cl**

{"atoms": ["C", "C", "C", "C", "N", "C", "O", "C", "N", "Cl", "H", "H", "H", "H", "H", "H", "H", "H", "H"],
 "positions": [[-1.317, 0.867, -3.041], [-1.499, 0.039, -2.184], [-1.709, -0.908, -1.092], [-1.739, -0.195, 0.261], [-0.491, 0.483, 0.544], [0.55, -0.209, 1.06], [0.468, -1.339, 1.505], [1.88, 0.534, 1.063], [2.695, 0.037, 2.08], [2.537, 0.29, -0.664], [-1.153, 1.574, -3.816], [-0.908, -1.648, -1.084], [-2.649, -1.442, -1.241], [-2.542, 0.538, 0.284], [-1.901, -0.921, 1.054], [-0.272, 1.294, -0.012], [1.764, 1.61, 1.12], [3.647, 0.362, 2.028], [2.639, -0.97, 2.135]]}